# Electron affinities of radicals, calculated (isolated molecules, 298.15 K, ±0.5 kcal/mol)

radical	anion	electron affinity (kcal/mol)
[C]#CC1COC(C)C1	[C-]#CC1COC(C)C1	70.9
[C]#CC1COC(CC)C1	[C-]#CC1COC(CC)C1	71.1
[C]#CC1COC(CN)C1	[C-]#CC1COC(CN)C1	72.1
C#CC1COC(C[NH])C1	C#CC1COC(C[NH-])C1	23.0
[C]#CC1COC(Cl)C1	[C-]#CC1COC(Cl)C1	76.3
[C]#CC1COC(F)C1	[C-]#CC1COC(F)C1	75.0
[C]#CC1COC(OO)C1	[C-]#CC1COC(OO)C1	75.9
C#CC1COC(O[O])C1	C#CC1COC(O[O-])C1	40.8